Bond strengths, computed (isolated molecules, 298.15 K, from a machine-learned potential, ±2 kJ/mol)

CSc1cccc(C(=O)CC(C)C)c1

{"bond": "C-S", "radicals_formed": "methyl radical ([CH3]) + CC(C)CC(=O)c1cccc([S])c1", "bond_dissociation_enthalpy_kj_per_mol": 284.9}
{"bond": "C-S", "radicals_formed": "C[S] + CC(C)CC(=O)c1c[c]ccc1", "bond_dissociation_enthalpy_kj_per_mol": 363.3}
{"bond": "C-C", "radicals_formed": "CSc1c[c]ccc1 + CC(C)C[C]=O", "bond_dissociation_enthalpy_kj_per_mol": 410.2}
{"bond": "C-C", "radicals_formed": "CSc1cccc([C]=O)c1 + [CH2]C(C)C", "bond_dissociation_enthalpy_kj_per_mol": 354.4}
{"bond": "C-C", "radicals_formed": "[CH2]C(=O)c1cccc(SC)c1 + isopropyl radical (C[CH]C)", "bond_dissociation_enthalpy_kj_per_mol": 345.9}
{"bond": "C-C", "radicals_formed": "C[CH]CC(=O)c1cccc(SC)c1 + methyl radical ([CH3])", "bond_dissociation_enthalpy_kj_per_mol": 369.5}
{"bond": "C-H", "radicals_formed": "[CH2]Sc1cccc(C(=O)CC(C)C)c1 + hydrogen atom ([H])", "bond_dissociation_enthalpy_kj_per_mol": 395.7}
{"bond": "C-H", "radicals_formed": "CSc1[c]ccc(C(=O)CC(C)C)c1 + hydrogen atom ([H])", "bond_dissociation_enthalpy_kj_per_mol": 472.2}
{"bond": "C-H", "radicals_formed": "CSc1c[c]cc(C(=O)CC(C)C)c1 + hydrogen atom ([H])", "bond_dissociation_enthalpy_kj_per_mol": 471.8}
{"bond": "C-H", "radicals_formed": "CSc1cc[c]c(C(=O)CC(C)C)c1 + hydrogen atom ([H])", "bond_dissociation_enthalpy_kj_per_mol": 470.3}
{"bond": "C-H", "radicals_formed": "CSc1cccc(C(=O)[CH]C(C)C)c1 + hydrogen atom ([H])", "bond_dissociation_enthalpy_kj_per_mol": 385.0}
{"bond": "C-H", "radicals_formed": "CSc1cccc(C(=O)C[C](C)C)c1 + hydrogen atom ([H])", "bond_dissociation_enthalpy_kj_per_mol": 404.4}
{"bond": "C-H", "radicals_formed": "[CH2]C(C)CC(=O)c1cccc(SC)c1 + hydrogen atom ([H])", "bond_dissociation_enthalpy_kj_per_mol": 426.2}
{"bond": "C-H", "radicals_formed": "CSc1[c]c(C(=O)CC(C)C)ccc1 + hydrogen atom ([H])", "bond_dissociation_enthalpy_kj_per_mol": 467.4}

CCC1CCCC(N[N+](=O)[O-])C1

{"bond": "C-C", "radicals_formed": "methyl radical ([CH3]) + [CH2]C1CCCC(N[N+](=O)[O-])C1", "bond_dissociation_enthalpy_kj_per_mol": 375.5}
{"bond": "C-C", "radicals_formed": "ethyl radical ([CH2]C) + O=[N+]([O-])NC1C[CH]CCC1", "bond_dissociation_enthalpy_kj_per_mol": 368.1}
{"bond": "C-N", "radicals_formed": "CCC1C[CH]CCC1 + [NH][N+](=O)[O-]", "bond_dissociation_enthalpy_kj_per_mol": 386.6}
{"bond": "C-H", "radicals_formed": "[CH2]CC1CCCC(N[N+](=O)[O-])C1 + hydrogen atom ([H])", "bond_dissociation_enthalpy_kj_per_mol": 422.7}
{"bond": "C-H", "radicals_formed": "C[CH]C1CCCC(N[N+](=O)[O-])C1 + hydrogen atom ([H])", "bond_dissociation_enthalpy_kj_per_mol": 413.2}
{"bond": "C-H", "radicals_formed": "CC[C]1CCCC(N[N+](=O)[O-])C1 + hydrogen atom ([H])", "bond_dissociation_enthalpy_kj_per_mol": 409.2}
{"bond": "C-H", "radicals_formed": "CCC1[CH]CCC(N[N+](=O)[O-])C1 + hydrogen atom ([H])", "bond_dissociation_enthalpy_kj_per_mol": 416.2}
{"bond": "C-H", "radicals_formed": "CCC1C[CH]CC(N[N+](=O)[O-])C1 + hydrogen atom ([H])", "bond_dissociation_enthalpy_kj_per_mol": 414.1}
{"bond": "C-H", "radicals_formed": "CCC1CC[CH]C(N[N+](=O)[O-])C1 + hydrogen atom ([H])", "bond_dissociation_enthalpy_kj_per_mol": 417.9}
{"bond": "C-H", "radicals_formed": "CCC1CCC[C](N[N+](=O)[O-])C1 + hydrogen atom ([H])", "bond_dissociation_enthalpy_kj_per_mol": 401.7}
{"bond": "N-H", "radicals_formed": "CCC1CCCC([N][N+](=O)[O-])C1 + hydrogen atom ([H])", "bond_dissociation_enthalpy_kj_per_mol": 418.5}
{"bond": "C-H", "radicals_formed": "CCC1[CH]C(N[N+](=O)[O-])CCC1 + hydrogen atom ([H])", "bond_dissociation_enthalpy_kj_per_mol": 419.6}
{"bond": "N-N", "radicals_formed": "CCC1CCCC([NH])C1 + O=[N+][O-]", "bond_dissociation_enthalpy_kj_per_mol": 216.3}